**Proton affinities, computed (isolated molecules, 298.15 K, ±0.4 kcal/mol)**

**COC(C)C#N**

ion formed	atom	proton affinity (kcal/mol)
COC(C)C#[NH+]	N	187.5
C[OH+]C(C)C#N	O	179.0

**Fc1cc(S)n[nH]1**

ion formed	atom	proton affinity (kcal/mol)
Fc1cc(S)[nH+][nH]1	N	208.4
Fc1cc([SH2+])n[nH]1	S	183.5